**Conformers of COC(=O)c1ccc(C(C)(C)C)s1, computed (isolated molecules, atoms numbered as in the SMILES, hydrogens last, machine-learned potential, ±0.004 eV)**

| conformer | shape | energy above the lowest (eV) |
| --- | --- | --- |
| 1 | C1-O2-C3-O4 0°; O2-C3-C5-C6 -179°; C7-C8-C9-C10 -1° | 0.000 |
| 2 | C1-O2-C3-O4 0°; O2-C3-C5-C6 0°; C7-C8-C9-C10 -1° | 0.008 |
| 3 | C1-O2-C3-O4 0°; O2-C3-C5-C6 -1°; C7-C8-C9-C10 -14° | 0.011 |